Computed isomers (isolated molecules, 298.15 K)

C17H29NO2S (±1.3 kJ/mol):

isomer,enthalpy above the lowest of these (kJ/mol)
C[C@]12CCCCC[C@H]1[C@H](/N=C/[C@@H]1CC[C@@H](S(C)(=O)=O)C1)C2,0
C[C@]12CCCCC[C@H]1[C@H](/N=C/[C@H]1CC[C@@H](S(C)(=O)=O)C1)C2,3
C[C@]12CCCCC[C@H]1[C@H](/N=C\[C@H]1CC[C@H](S(C)(=O)=O)C1)C2,22
C[C@]12CCCCC[C@H]1[C@H](/N=C\[C@H]1CC[C@@H](S(C)(=O)=O)C1)C2,23

C9H9NO2S (±2 kJ/mol):

isomer,enthalpy above the lowest of these (kJ/mol)
N#CC[C@H](Cc1cccs1)C(=O)O,0
COC(=O)C[C@H](C#N)c1cccs1,53
CS(=O)(=O)Cc1ccc(C#N)cc1,62
O=CCC(=O)SCc1ccncc1,66
O=C(CS)C(=O)Cc1ccncc1,75
O=C(CS)/N=C/Oc1ccccc1,78
COC(=O)/C=C/C=N/c1cccs1,119
O=CCC(=S)OCc1ccncc1,122
O=C(Cc1ccccc1)O/N=C\S,160
O=C(CS)O/N=C/c1ccccc1,165
O=[N+]([O-])c1ccc(/C=C/CS)cc1,321
CS/C=C/c1ccc([N+](=O)[O-])cc1,325

C8H16ClNO3 (±1 kJ/mol):

isomer,enthalpy above the lowest of these (kJ/mol)
CO[C@]1(Cl)C[C@H]1CCO[C@@H](C)NO,0
CO[C@]1(Cl)C[C@H]1CCO[C@H](C)NO,3
CO[C@]1(Cl)C[C@@H]1CCO[C@@H](C)NO,12
CO[C@]1(Cl)C[C@@H]1CCO[C@H](C)NO,13

C8H11N7O (±1.1 kJ/mol):

isomer,enthalpy above the lowest of these (kJ/mol)
C[C@H](c1ncncn1)[C@@H](CO)c1nnn[nH]1,0
C[C@H](c1ncncn1)[C@H](CO)c1nnn[nH]1,3

C14H17Cl (±1 kJ/mol):

isomer,enthalpy above the lowest of these (kJ/mol)
Clc1ccc([C@H]2CC[C@@H]2C2CCC2)cc1,0
Clc1ccc([C@H]2CC[C@H]2C2CCC2)cc1,4

C6H12F2N2 (±0.8 kJ/mol):

isomer,enthalpy above the lowest of these (kJ/mol)
CN[C@H]1C[C@H](C(F)F)CN1,0
CN[C@H]1C[C@@H](C(F)F)CN1,0